## Bond strengths, computed (isolated molecules, 298.15 K, some bonds left out, ±0.5 kcal/mol)

### CC(=O)c1ccc2cccc(C(F)(F)F)c2c1

bond: radicals formed | bond dissociation enthalpy (kcal/mol)
C-C: [CH3] (methyl radical) + O=[C]c1ccc2cccc(C(F)(F)F)c2c1 | 85.7
C-C: C[C]=O (acetyl radical) + FC(F)(F)c1cccc2cc[c]cc12 | 98.5
C-C: CC(=O)c1ccc2ccc[c]c2c1 + F[C](F)F | 109.7
C-F: CC(=O)c1ccc2cccc([C](F)F)c2c1 + [F] (fluorine atom) | 118.0
C-H: [CH2]C(=O)c1ccc2cccc(C(F)(F)F)c2c1 + [H] (hydrogen atom) | 96.7
C-H: CC(=O)c1[c]cc2cccc(C(F)(F)F)c2c1 + [H] (hydrogen atom) | 113.5
C-H: CC(=O)c1c[c]c2cccc(C(F)(F)F)c2c1 + [H] (hydrogen atom) | 113.2
C-H: CC(=O)c1ccc2[c]ccc(C(F)(F)F)c2c1 + [H] (hydrogen atom) | 113.5
C-H: CC(=O)c1ccc2c[c]cc(C(F)(F)F)c2c1 + [H] (hydrogen atom) | 113.6
C-H: CC(=O)c1ccc2cc[c]c(C(F)(F)F)c2c1 + [H] (hydrogen atom) | 114.1
C-H: CC(=O)c1[c]c2c(C(F)(F)F)cccc2cc1 + [H] (hydrogen atom) | 112.0

### N#CC1CCN(Br)C1

C-C: [C]#N + BrN1C[CH]CC1 | 117.5
Br-N: N#CC1CC[N]C1 + [Br] (bromine atom) | 44.8
C-H: N#C[C]1CCN(Br)C1 + [H] (hydrogen atom) | 89.9
C-H: N#CC1[CH]CN(Br)C1 + [H] (hydrogen atom) | 99.4

### O=P(O)(O)Cc1cccs1

O-P: O=[P](O)Cc1cccs1 + [OH] (hydroxyl radical) | 121.4
C-P: O=[P](O)O + [CH2]c1cccs1 | 77.3
C-C: [CH2]P(=O)(O)O + [c]1cccs1 | 108.1
O-H: [O]P(=O)(O)Cc1cccs1 + [H] (hydrogen atom) | 115.3
C-H: O=P(O)(O)[CH]c1cccs1 + [H] (hydrogen atom) | 85.2
C-H: O=P(O)(O)Cc1[c]ccs1 + [H] (hydrogen atom) | 116.4
C-H: O=P(O)(O)Cc1c[c]cs1 + [H] (hydrogen atom) | 115.5
C-H: O=P(O)(O)Cc1cc[c]s1 + [H] (hydrogen atom) | 117.9

### CN(C)COC(=O)O

C-N: [CH3] (methyl radical) + C[N]COC(=O)O | 82.7
C-N: C[N]C + [CH2]OC(=O)O | 84.6
C-O: [CH2]N(C)C + [O]C(=O)O | 86.4
C-O: CN(C)C[O] + O=[C]O | 101.8
C-O: CN(C)CO[C]=O + [OH] (hydroxyl radical) | 110.0
C-H: [CH2]N(C)COC(=O)O + [H] (hydrogen atom) | 94.3
C-H: CN(C)[CH]OC(=O)O + [H] (hydrogen atom) | 96.7
O-H: CN(C)COC([O])=O + [H] (hydrogen atom) | 109.1

### CSc1cnc(N(C)C)nc1

C-S: [CH3] (methyl radical) + CN(C)c1ncc([S])cn1 | 63.0
C-S: C[S] + CN(C)c1nc[c]cn1 | 89.0
C-N: CSc1cn[c]nc1 + C[N]C | 104.0
C-N: C[N]c1ncc(SC)cn1 + [CH3] (methyl radical) | 81.2
C-H: [CH2]Sc1cnc(N(C)C)nc1 + [H] (hydrogen atom) | 94.5
C-H: CSc1[c]nc(N(C)C)nc1 + [H] (hydrogen atom) | 106.2
C-H: [CH2]N(C)c1ncc(SC)cn1 + [H] (hydrogen atom) | 91.3

### C=C(OC)C1(NC)CC1

C-O: C=[C]C1(NC)CC1 + C[O] (methoxy radical) | 99.7
C-O: C=C([O])C1(NC)CC1 + [CH3] (methyl radical) | 61.7
C-C: C=[C]OC + CN[C]1CC1 | 103.0
C-N: C=C(OC)[C]1CC1 + C[NH] | 84.9
C-N: C=C(OC)C1([NH])CC1 + [CH3] (methyl radical) | 78.7
C-H: [CH]=C(OC)C1(NC)CC1 + [H] (hydrogen atom) | 112.4
C-H: [CH2]OC(=C)C1(NC)CC1 + [H] (hydrogen atom) | 98.5
N-H: C=C(OC)C1([N]C)CC1 + [H] (hydrogen atom) | 93.8
C-H: [CH2]NC1(C(=C)OC)CC1 + [H] (hydrogen atom) | 93.6
C-H: C=C(OC)C1(NC)[CH]C1 + [H] (hydrogen atom) | 109.1